Conformers (calculated, isolated molecules, atoms numbered as in the SMILES, hydrogens last, ±0.1 kcal/mol)

C1CN[C@@]23CCSC[C@@H]2C[C@H]3C1:

conformer  shape                    relative energy (kcal/mol)
1          differs in other angles  0.00
2          differs in other angles  0.86
3          differs in other angles  1.54
4          differs in other angles  1.74

C1CN[C@@]23CCSC[C@H]2C[C@H]3C1:

conformer  shape                                                                                                         relative energy (kcal/mol)
1          C5 on C4 axial; C9 on C4 axial; C10 on C11 axial; N3 on C4 axial; C11 on C4 equatorial; C10 on C9 equatorial  0.00
2          differs in other angles                                                                                       2.82
3          differs in other angles                                                                                       4.12

CO[C@@]1([N+](=O)[O-])CCS[C@@H](O)C1:

conformer  shape                                                                                                                relative energy (kcal/mol)
1          C1-O2-C3-N4 67°; O2-C3-N4-O5 64°; S9-C10-O11-H21 -66°; O2 on C3 equatorial; N4 on C3 axial; O11 on C10 equatorial    0.00
2          C1-O2-C3-N4 -67°; O2-C3-N4-O5 100°; S9-C10-O11-H21 -65°; O2 on C3 equatorial; N4 on C3 axial; O11 on C10 equatorial  0.35
3          C1-O2-C3-N4 60°; O2-C3-N4-O5 70°; S9-C10-O11-H21 -54°                                                                2.42

CO[C@@]1([N+](=O)[O-])CCS[C@H](O)C1:

conformer  shape                                                                                                               relative energy (kcal/mol)
1          C1-O2-C3-N4 -61°; O2-C3-N4-O5 -58°; S9-C10-O11-H21 48°; O2 on C3 equatorial; N4 on C3 axial; O11 on C10 axial       0.00
2          C1-O2-C3-N4 78°; O2-C3-N4-O5 104°; S9-C10-O11-H21 47°; O2 on C3 equatorial; N4 on C3 axial; O11 on C10 axial        0.66
3          C1-O2-C3-N4 72°; O2-C3-N4-O5 10°; S9-C10-O11-H21 61°; O2 on C3 axial; N4 on C3 equatorial; O11 on C10 equatorial    0.74
4          C1-O2-C3-N4 -72°; O2-C3-N4-O5 -10°; S9-C10-O11-H21 66°; O2 on C3 axial; N4 on C3 equatorial; O11 on C10 equatorial  0.98
5          C1-O2-C3-N4 69°; O2-C3-N4-O5 -155°; S9-C10-O11-H21 -87°; hydrogen bond O11-H···O5 1.85 Å                            1.45

S[C@@H](Br)CC1CC1:

conformer  shape                                                   relative energy (kcal/mol)
1          H8-S1-C2-Br3 -71°; S1-C2-C4-C5 170°; C2-C4-C5-C6 -149°  0.00
2          H8-S1-C2-Br3 61°; S1-C2-C4-C5 173°; C2-C4-C5-C6 -79°    0.05
3          H8-S1-C2-Br3 -69°; S1-C2-C4-C5 64°; C2-C4-C5-C6 150°    0.10
4          H8-S1-C2-Br3 68°; S1-C2-C4-C5 -55°; C2-C4-C5-C6 91°     0.40
5          H8-S1-C2-Br3 57°; S1-C2-C4-C5 171°; C2-C4-C5-C6 93°     0.92

COc1ccc2cc([C@@](C)(c3cnco3)C(F)(F)F)ccc2c1:

conformer  shape                                                                          relative energy (kcal/mol)
1          C1-O2-C3-C4 -180°; C7-C8-C9-C10 19°; C8-C9-C11-C12 115°; C8-C9-C16-F17 60°     0.00
2          C1-O2-C3-C4 180°; C7-C8-C9-C10 111°; C8-C9-C11-C12 -126°; C8-C9-C16-F17 -177°  0.80
3          C1-O2-C3-C4 179°; C7-C8-C9-C10 112°; C8-C9-C11-C12 30°; C8-C9-C16-F17 64°      0.89
4          C1-O2-C3-C4 -2°; C7-C8-C9-C10 16°; C8-C9-C11-C12 115°; C8-C9-C16-F17 61°       1.77